Enthalpies of isomers (calculated, gas phase, 298.15 K):

C9H11NO3 (±2 kJ/mol)

isomer,relative enthalpy (kJ/mol)
COc1cccc(NC(C)=O)c1O,0.0
COC(=O)OCCc1cccnc1,11.6
COC(=O)Cc1ccccc1NO,137.2

C13H17NOS (±1.1 kJ/mol)

isomer,relative enthalpy (kJ/mol)
C=C[C@H](C[C@@H](C=C)c1cccs1)NC(C)=O,0.0
C=C[C@@H](C[C@@H](C=C)NC(C)=O)c1cccs1,0.4

C8H12O3 (±0.9 kJ/mol)

isomer,relative enthalpy (kJ/mol)
COC(=O)C/C(O)=C/C1CC1,0.0
COC(=O)C/C(O)=C\C1CC1,9.0

C15H16N4OS3 (±1.4 kJ/mol)

isomer,relative enthalpy (kJ/mol)
CC(=O)c1nsc(S[C@H](S)/N=C/c2ccc3c(n2)CCCC3)n1,0.0
CC(=O)c1nsc(S[C@H](S)/N=C\c2ccc3c(n2)CCCC3)n1,14.6

C9H10O (±0.8 kJ/mol)

isomer,relative enthalpy (kJ/mol)
CC#C/C=C(\O)CC#CC,0.0
CC#C/C=C(/O)CC#CC,12.2

C6H9FO3 (±0.8 kJ/mol)

isomer,relative enthalpy (kJ/mol)
CO/C=C/C(=O)OCCF,0.0
CO/C=C\C(=O)OCCF,22.1